Calculated heats of reaction (isolated molecules, 298.15 K, machine-learned potential, ±4 kJ/mol)

reaction: heat of reaction (kJ/mol), Gibbs energy of reaction (kJ/mol)
CN + Cc1c[nH]c2cc(N(C)C)ccc12 ⇌ CN(C)c1ccc2c(CN)c[nH]c2c1 + C: -18.7, -9.5
CN(C)c1ccc2c(CO)c(Cl)[nH]c2c1 + Cl ⇌ CN(C)c1ccc2c(CO)c[nH]c2c1 + ClCl: 116.2, 116.1
CN(CCl)c1ccc2c(Cl)c[nH]c2c1 + Cl ⇌ CN(C)c1ccc2c(Cl)c[nH]c2c1 + ClCl: 138.9, 135.8
CN(C)c1cc(Cl)c2c(N)c[nH]c2c1 + Cl ⇌ CN(C)c1ccc2c(N)c[nH]c2c1 + ClCl: 125.7, 123.9
CN(CCl)c1ccc2c(O)c[nH]c2c1 + Cl ⇌ CN(C)c1ccc2c(O)c[nH]c2c1 + ClCl: 142.8, 135.2
CN(C)c1cc([N+](=O)[O-])c2c(S(C)(=O)=O)c[nH]c2c1 + O ⇌ CN(C)c1ccc2c(S(C)(=O)=O)c[nH]c2c1 + O[N+](=O)[O-]: 110.8, 102.5
CN(C)c1cc(Cl)c2c(S)c[nH]c2c1 + Cl ⇌ CN(C)c1ccc2c(S)c[nH]c2c1 + ClCl: 116.8, 115.3
COC(=O)c1c[nH]c2cc(Br)cc([N+](=O)[O-])c12 + O ⇌ COC(=O)c1c[nH]c2cc(Br)ccc12 + O[N+](=O)[O-]: 97.6, 91.4
COC(=O)c1c[nH]c2c([N+](=O)[O-])c(C#N)ccc12 + O ⇌ COC(=O)c1c[nH]c2cc(C#N)ccc12 + O[N+](=O)[O-]: 111.2, 103.8
COC(=O)c1c([N+](=O)[O-])[nH]c2cc(C(C)(C)C)ccc12 + O ⇌ COC(=O)c1c[nH]c2cc(C(C)(C)C)ccc12 + O[N+](=O)[O-]: 95.0, 88.9
COC(=O)c1c[nH]c2cc(C(C)(O)OC)ccc12 ⇌ COC(=O)c1c[nH]c2cc(C(C)=O)ccc12 + CO: 26.3, -29.4
CC(C)c1ccc2c(C(=O)O)c[nH]c2c1 + CO ⇌ COC(=O)c1c[nH]c2cc(C(C)C)ccc12 + O: -18.9, -13.7